Geometry, computed (isolated molecules, Å, at the energy minimum):

CC(=O)[C@@H]1N[C@@H]1c1ccc(Cl)cc1, C10H10ClNO

23
CC(=O)[C@@H]1N[C@@H]1c1ccc(Cl)cc1 C10H10ClNO
H 1.772 -1.822 -0.042
C -1.289 -1.241 -2.477
H 0.707 -1.305 1.634
H -0.960 -1.525 -3.476
H 1.393 -0.688 -2.689
H -1.039 3.318 1.498
C -0.655 2.309 1.515
C -0.219 -1.554 -1.472
C 0.662 0.533 0.513
O -0.399 -2.298 -0.530
H -0.730 -0.474 3.448
C 1.094 -0.875 -1.666
H 0.420 2.496 -0.322
H -1.472 -0.166 -2.488
C -0.971 1.462 2.570
H -2.202 -1.770 -2.223
C 0.162 1.838 0.498
H 2.151 0.920 -0.996
C 1.532 0.116 -0.618
Cl -1.986 2.037 3.848
C 0.337 -0.292 1.588
C -0.479 0.167 2.616
N 2.170 -1.185 -0.730

Rotational constants (GHz): 1.503, 0.362, 0.346

CCCC(=O)SCOC, C6H12O2S

21
CCCC(=O)SCOC C6H12O2S
H 3.032 0.450 1.783
H -1.512 -0.584 -3.427
H -1.338 0.807 -2.304
S 0.093 -0.991 -1.734
H -2.738 0.855 -0.435
H 1.755 1.599 1.423
O 0.064 1.385 -0.567
H 2.215 -1.004 -0.112
H 2.748 0.590 -0.635
C 1.057 -0.249 2.283
H -3.711 -0.597 -0.079
O -2.602 -0.738 -1.755
C 2.014 0.541 1.402
C 1.994 0.062 -0.045
H -1.959 -0.603 0.212
H 1.089 0.104 3.312
H 0.030 -0.150 1.931
C -2.754 -0.236 -0.439
C 0.665 0.348 -0.709
H 1.310 -1.310 2.282
C -1.452 -0.277 -2.387

Rotational constants (GHz): 2.254, 0.804, 0.706

O/N=C/N1CCC[C@@H]2CS[C@@H](/N=C/c3cnc4snnc4n3)C[C@@H]21, C14H17N7OS2

41
O/N=C/N1CCC[C@@H]2CS[C@@H](/N=C/c3cnc4snnc4n3)C[C@@H]21 C14H17N7OS2
S -6.085 -0.682 4.296
H 3.932 -1.855 -1.971
C 0.713 0.233 -2.454
C 1.976 0.737 -3.144
H -0.810 2.190 2.468
H 1.599 0.113 0.915
H 2.338 1.164 -0.299
H -0.575 1.731 -3.332
N -2.912 1.313 3.583
C -4.732 -0.238 3.361
H 1.721 1.117 -4.136
H 0.310 -0.583 -3.064
H 3.827 -0.240 -1.275
H 0.906 -3.663 2.071
C 2.142 -2.370 -0.282
C -4.028 0.755 4.056
C 0.353 1.714 0.234
N -5.649 0.448 5.527
S 0.009 2.673 -1.265
H -1.314 0.833 -2.005
H 2.605 -1.178 -3.900
O 1.588 -3.669 1.398
C 1.417 0.652 -0.017
C 2.997 -0.389 -3.254
C -1.300 1.441 1.840
C 3.291 -0.979 -1.885
C -2.525 0.853 2.402
N 2.053 -1.395 -1.239
C -0.387 1.285 -2.355
H 0.129 -0.895 -0.725
H 2.968 -3.069 -0.383
H 3.925 -0.027 -3.697
H 0.728 2.450 0.955
C -3.240 -0.156 1.703
N 1.282 -2.494 0.659
N -0.867 1.085 0.700
H -2.867 -0.494 0.747
N -4.591 1.100 5.268
N -4.344 -0.712 2.167
H 2.399 1.576 -2.586
C 1.019 -0.376 -1.082

Rotational constants (GHz): 0.405, 0.090, 0.080

O/N=C/N1CCC[C@@H]2CS[C@H](/N=C\c3cnc4snnc4n3)C[C@@H]21, C14H17N7OS2

41
O/N=C/N1CCC[C@@H]2CS[C@H](/N=C\c3cnc4snnc4n3)C[C@@H]21 C14H17N7OS2
H -0.089 -1.985 -0.241
H -0.851 0.770 0.840
C -0.284 -0.389 -3.397
C -1.532 -2.326 2.195
H -2.403 -2.730 2.715
H -0.591 -1.705 4.025
H -3.356 0.167 0.583
H -3.919 -1.370 1.231
H 1.219 1.495 1.179
C -3.070 -0.872 0.762
O 3.529 1.424 1.517
C -0.331 -2.278 3.132
H -1.697 0.359 -1.313
N -1.015 -1.120 -2.654
N 1.709 2.671 -4.141
H 1.265 -2.262 1.669
N 0.783 3.521 -0.771
C -0.275 -0.915 -0.325
H 0.638 -0.442 -0.690
C 0.320 0.944 -3.162
S -2.847 -1.683 -0.842
S 2.215 4.768 -2.429
H 4.410 1.142 1.768
C -0.630 -0.286 1.026
N 0.500 -0.313 1.953
C -1.854 -0.925 1.686
C -1.402 -0.692 -1.327
H -0.056 -3.282 3.456
H -0.042 -0.803 -4.375
C 1.518 0.551 1.631
H -1.333 -2.992 1.353
H -2.092 -0.304 2.556
C 0.871 -1.624 2.470
H 1.168 0.975 -5.157
N 1.458 4.588 -0.888
N 0.181 1.574 -1.999
C 1.080 1.510 -4.220
C 0.809 2.742 -1.912
N 2.748 0.289 1.873
C 1.568 3.284 -2.960
H 1.680 -1.475 3.181

Rotational constants (GHz): 0.307, 0.150, 0.115